## Conformers (calculated, isolated molecules, atoms numbered as in the SMILES, hydrogens last, from a machine-learned potential, ±0.4 kJ/mol)

### O[C@H]1CCOC[C@@H](C(F)(F)F)C1

{"conformer": "1", "shape": "H13-O1-C2-C3 176°; C6-C7-C8-F9 -51°", "energy_above_the_lowest_kj_per_mol": 0.0}
{"conformer": "2", "shape": "H13-O1-C2-C3 -172°; C6-C7-C8-F9 70°", "energy_above_the_lowest_kj_per_mol": 2.4}
{"conformer": "3", "shape": "H13-O1-C2-C3 58°; C6-C7-C8-F9 -180°", "energy_above_the_lowest_kj_per_mol": 2.4}
{"conformer": "4", "shape": "H13-O1-C2-C3 -64°; C6-C7-C8-F9 -173°; hydrogen bond O1-H···O5 2.01 Å", "energy_above_the_lowest_kj_per_mol": 6.3}
{"conformer": "5", "shape": "H13-O1-C2-C3 68°; C6-C7-C8-F9 -174°", "energy_above_the_lowest_kj_per_mol": 11.1}

### CC(=O)C[C@](N)(C#N)S(C)(=O)=O

{"conformer": "1", "shape": "C1-C2-C4-C5 171°; C2-C4-C5-N6 62°; C4-C5-N6-H18 -61°; C4-C5-S9-C10 172°; hydrogen bond N6-H···O3 2.25 Å", "energy_above_the_lowest_kj_per_mol": 0.0}
{"conformer": "2", "shape": "C1-C2-C4-C5 -122°; C2-C4-C5-N6 -52°; C4-C5-N6-H18 -85°; C4-C5-S9-C10 176°; hydrogen bond N6-H···O3 2.11 Å", "energy_above_the_lowest_kj_per_mol": 5.3}
{"conformer": "3", "shape": "C1-C2-C4-C5 165°; C2-C4-C5-N6 -180°; C4-C5-N6-H18 173°; C4-C5-S9-C10 97°", "energy_above_the_lowest_kj_per_mol": 5.8}
{"conformer": "4", "shape": "C1-C2-C4-C5 159°; C2-C4-C5-N6 67°; C4-C5-N6-H18 -179°; C4-C5-S9-C10 -62°; hydrogen bond N6-H···O3 2.16 Å", "energy_above_the_lowest_kj_per_mol": 7.6}
{"conformer": "5", "shape": "C1-C2-C4-C5 164°; C2-C4-C5-N6 65°; C4-C5-N6-H18 -168°; C4-C5-S9-C10 -174°; hydrogen bond N6-H···O3 2.12 Å", "energy_above_the_lowest_kj_per_mol": 10.4}

### C#C[C@H]1O[C@]23CC[C@H]2CNCC[C@@H]13

{"conformer": "1", "shape": "differs in other angles", "energy_above_the_lowest_kj_per_mol": 0.0}
{"conformer": "2", "shape": "differs in other angles", "energy_above_the_lowest_kj_per_mol": 23.0}
{"conformer": "3", "shape": "differs in other angles", "energy_above_the_lowest_kj_per_mol": 29.0}